Computed electron affinities of radicals (gas phase, 298.15 K, machine-learned potential, ±1.9 kJ/mol):

radical	anion	electron affinity (kJ/mol)
CCC([NH])CC#N	CCC([NH-])CC#N	145.2
CCC(N)[CH]C#N	CCC(N)[CH-]C#N	159.5
CCC([NH])CC(C)(C)C	CCC([NH-])CC(C)(C)C	92.9
CCC([NH])CC(C)C	CCC([NH-])CC(C)C	98.0
CCC(N)[CH]C(N)=O	CCC(N)[CH-]C(N)=O	156.5
CCC(N)CC([NH])=O	CCC(N)CC([NH-])=O	288.7
CCC([NH])CC1CC1	CCC([NH-])CC1CC1	93.2
CCC([NH])CCN	CCC([NH-])CCN	120.5
CCC(N)CC[NH]	CCC(N)CC[NH-]	101.4